Distorted molecules: calculated positions (bohr) and forces (hartree/bohr, ±0.00018); atoms in the order of the SMILES, hydrogens last

**Nc1ccc(/C=C/OP(=O)(O)O)cc1**

Energy above the relaxed shape: 0.2063 hartree

atom x y z Fx Fy Fz
N1 6.471 -1.538 -6.341 0.0691 -0.0527 0.0912
C2 4.424 -1.215 -4.689 -0.0333 -0.0044 0.0128
C3 4.493 -1.737 -2.012 0.0867 -0.0123 -0.0738
C4 2.397 -1.772 -0.619 -0.0574 0.0435 0.1268
C5 0.230 -0.544 -1.239 -0.0532 0.0183 -0.1620
C6 -2.263 0.103 -0.168 0.0280 -0.0128 0.0544
C7 -2.151 0.418 2.423 0.0075 -0.0358 -0.0184
O8 -4.499 0.394 3.595 0.0235 0.0252 0.0632
P9 -4.447 1.695 6.509 -0.1193 0.1409 -0.2551
O10 -2.524 1.266 8.061 0.1750 -0.0587 0.1520
O11 -4.609 4.900 5.632 -0.0229 -0.0966 -0.0288
O12 -7.184 1.381 7.050 -0.0619 -0.0943 0.1009
C13 0.063 -0.001 -4.255 0.0047 -0.0199 0.1003
C14 2.044 -0.389 -5.766 0.0436 -0.0048 0.0105
H15 6.173 -2.071 -8.082 -0.0152 -0.0080 -0.0263
H16 7.781 -3.101 -5.380 -0.0460 0.0626 -0.0431
H17 6.413 -2.252 -1.230 -0.0270 0.0021 -0.0072
H18 2.265 -1.718 1.635 0.0264 -0.0236 -0.0439
H19 -4.124 0.072 -1.284 0.0365 0.0046 0.0200
H20 -0.279 -0.079 3.704 -0.0532 0.0221 -0.0351
H21 -3.789 5.799 6.846 0.0315 0.0332 0.0430
H22 -7.069 -0.192 8.462 -0.0202 0.0613 -0.0548
H23 -1.750 0.523 -4.848 -0.0201 0.0123 -0.0138
H24 2.025 0.119 -7.717 -0.0029 -0.0020 -0.0131

**CC#CCOCOCC1CC1**

Energy above the relaxed shape: 0.0128 hartree

atom x y z Fx Fy Fz
C1 -1.130 -2.330 -9.308 0.0077 -0.0073 -0.0158
C2 -1.156 -0.908 -7.006 -0.0004 0.0362 0.0534
C3 -1.156 0.381 -5.069 -0.0062 -0.0216 -0.0253
C4 -1.248 1.852 -2.667 0.0346 0.0092 -0.0453
O5 1.267 2.418 -1.837 -0.0256 0.0407 -0.0016
C6 2.577 0.413 -1.040 0.0360 -0.0478 0.0027
O7 1.602 -0.882 1.083 -0.0040 0.0210 0.0062
C8 1.777 0.683 3.321 0.0257 -0.0177 -0.0108
C9 0.689 -0.739 5.461 -0.0213 0.0259 -0.0005
C10 -0.355 0.786 7.619 0.0002 -0.0102 -0.0016
C11 -2.122 -0.472 5.848 0.0033 -0.0111 -0.0017
H12 -2.849 -2.017 -10.388 -0.0003 -0.0014 -0.0007
H13 -0.899 -4.335 -8.938 -0.0033 -0.0027 0.0006
H14 0.486 -1.778 -10.470 -0.0029 0.0013 -0.0003
H15 -2.142 3.651 -3.034 -0.0017 0.0033 0.0025
H16 -2.176 0.853 -1.270 -0.0229 -0.0214 0.0291
H17 2.600 -1.055 -2.505 0.0026 0.0002 0.0007
H18 4.566 1.027 -0.662 -0.0157 -0.0001 -0.0015
H19 0.806 2.463 3.054 -0.0026 0.0052 -0.0016
H20 3.835 1.033 3.613 -0.0117 0.0030 0.0002
H21 1.506 -2.484 5.933 0.0098 -0.0197 0.0025
H22 -0.249 2.772 7.487 0.0041 0.0183 0.0012
H23 -0.189 -0.006 9.463 0.0016 -0.0009 0.0092
H24 -3.083 -2.114 6.492 -0.0065 -0.0092 0.0053
H25 -3.208 0.628 4.552 -0.0006 0.0069 -0.0069

**OCCC[C@H](CO)c1ccco1**

Energy above the relaxed shape: 0.3813 hartree

atom x y z Fx Fy Fz
O1 3.952 -1.923 -3.446 -0.0509 -0.0228 0.0260
C2 4.057 -0.136 -1.340 0.1209 0.1069 -0.1894
C3 3.344 -1.405 0.671 -0.1055 0.1303 0.1375
C4 1.175 -2.805 0.904 -0.1730 -0.0486 0.0477
C5 -1.750 -1.291 0.265 0.1090 -0.2116 -0.1681
C6 -1.938 -1.004 -2.961 0.2540 -0.0259 0.0670
O7 -1.512 -3.484 -4.016 0.0483 0.0432 -0.0054
C8 -2.413 0.613 1.471 0.0230 0.2128 0.0551
C9 -3.833 1.607 3.141 -0.0901 -0.0344 0.1041
C10 -3.694 4.081 3.863 0.0264 0.1070 -0.0028
C11 -1.832 5.259 2.392 -0.0448 -0.1841 0.0014
O12 -0.720 3.357 0.802 -0.0384 -0.0091 0.0232
H13 5.018 -1.752 -4.805 0.0331 0.0183 -0.0273
H14 3.091 1.688 -1.982 0.0025 -0.0290 0.0187
H15 6.355 0.519 -1.500 -0.0604 -0.0143 0.0227
H16 2.696 0.605 2.361 0.0280 -0.0511 -0.0425
H17 4.464 -2.367 1.618 0.1302 -0.0788 0.0789
H18 1.189 -4.500 -0.234 -0.0067 -0.0041 -0.0054
H19 0.477 -3.555 3.130 0.0364 0.0228 -0.0612
H20 -3.003 -2.936 0.310 -0.0034 0.0060 0.0136
H21 -0.398 0.507 -3.585 -0.0484 -0.0299 0.0078
H22 -3.594 -0.917 -3.107 -0.2472 0.0522 -0.0340
H23 0.240 -2.997 -4.460 -0.0092 -0.0375 -0.0031
H24 -5.093 0.598 4.530 0.0099 -0.0068 -0.0287
H25 -4.879 5.149 5.285 0.0155 -0.0223 -0.0205
H26 -1.081 6.836 1.911 0.0409 0.1111 -0.0152

**C#C[C@H](C=C)N/C=C\C=C**

Energy above the relaxed shape: 0.0106 hartree

atom x y z Fx Fy Fz
C1 -3.807 4.279 0.659 0.0410 -0.0083 -0.0090
C2 -1.603 3.811 0.149 -0.0262 -0.0002 0.0038
C3 1.017 3.038 -0.521 -0.0160 0.0034 0.0220
C4 1.546 3.308 -3.236 0.0495 -0.0203 -0.0142
C5 0.007 4.086 -5.008 -0.0012 0.0069 -0.0220
N6 1.676 0.502 0.378 0.0067 0.0152 0.0198
C7 0.223 -1.445 -0.493 0.0062 -0.0129 0.0064
C8 -0.183 -3.641 0.699 -0.0255 -0.0194 -0.0421
C9 0.644 -4.299 3.115 -0.0047 -0.0356 0.0439
C10 0.075 -6.525 4.319 0.0107 0.0205 -0.0070
H11 -5.690 4.698 1.114 -0.0101 0.0026 0.0028
H12 2.233 4.323 0.498 0.0080 0.0040 0.0027
H13 3.504 2.689 -3.797 -0.0210 0.0076 0.0092
H14 0.614 4.247 -6.976 -0.0034 -0.0014 0.0089
H15 -1.846 4.638 -4.498 -0.0178 0.0056 -0.0006
H16 1.919 0.433 2.299 -0.0005 0.0042 -0.0138
H17 -0.388 -1.234 -2.368 -0.0103 0.0043 -0.0218
H18 -1.238 -5.108 -0.411 0.0107 0.0163 0.0135
H19 1.712 -2.955 4.190 0.0067 0.0058 0.0040
H20 -1.043 -7.967 3.387 0.0014 0.0010 0.0013
H21 0.793 -6.894 6.219 -0.0043 0.0007 -0.0080

**O=NOC/C=C/CF**

Energy above the relaxed shape: 0.0632 hartree

atom x y z Fx Fy Fz
O1 -6.449 2.216 1.544 0.0718 -0.0361 -0.0726
N2 -4.940 1.382 -0.168 -0.0651 0.0277 0.0658
O3 -3.637 -0.664 0.724 -0.0110 -0.0231 -0.0013
C4 -2.348 -2.052 -1.293 0.0805 0.1586 0.0216
C5 0.623 -1.210 -0.934 -0.0484 -0.0124 -0.0136
C6 1.383 0.373 0.841 0.0284 -0.0051 -0.0317
C7 4.182 1.182 0.794 -0.0344 0.0320 0.0876
F8 5.786 0.036 -0.789 -0.0032 -0.0004 -0.0197
H9 -2.417 -3.853 -1.156 -0.0209 -0.1214 0.0201
H10 -2.998 -1.343 -3.036 -0.0085 0.0056 -0.0214
H11 2.074 -1.805 -2.235 -0.0061 -0.0074 -0.0087
H12 0.150 1.027 2.300 0.0004 0.0095 0.0069
H13 4.698 0.582 2.789 0.0080 0.0118 -0.0199
H14 4.220 3.385 0.835 0.0086 -0.0391 -0.0130

**O=C(/C=C/[C@H](O)Cl)CO**

Energy above the relaxed shape: 0.0212 hartree

atom x y z Fx Fy Fz
O1 0.890 -3.066 -2.762 0.0004 -0.0002 -0.0003
C2 1.505 -1.967 -0.842 -0.0022 -0.0012 0.0011
C3 0.115 0.233 0.186 -0.0030 0.0037 0.0033
C4 -1.970 1.068 -0.956 -0.0126 0.0235 -0.0133
C5 -3.511 3.420 -0.217 0.0379 -0.1263 0.1343
O6 -2.394 4.288 2.096 -0.0143 0.0065 -0.0326
Cl7 -6.658 2.134 0.617 0.0066 0.0089 -0.0091
C8 3.794 -2.840 0.619 -0.0001 0.0002 -0.0001
O9 4.947 -4.908 -0.539 0.0000 0.0002 0.0000
H10 0.821 1.131 1.881 0.0007 0.0006 -0.0009
H11 -2.655 0.133 -2.640 0.0013 -0.0028 -0.0006
H12 -3.756 4.642 -1.531 -0.0160 0.0849 -0.0854
H13 -3.383 5.717 2.614 0.0011 0.0020 0.0038
H14 5.107 -1.247 0.772 0.0001 0.0000 0.0001
H15 3.183 -3.310 2.542 0.0000 0.0001 -0.0002
H16 3.938 -5.264 -2.021 0.0000 0.0000 0.0001